**Calculated conformers (gas phase, atoms numbered as in the SMILES, hydrogens last, from a machine-learned potential, ±0.4 kJ/mol)**

**Nc1onnc1C(=O)NCCCO**

| conformer | shape | energy above the lowest (kJ/mol) |
| --- | --- | --- |
| 1 | H14-N1-C2-O3 -8°; N5-C6-C7-O8 179°; C6-C7-N9-C10 178°; C7-N9-C10-C11 93°; N9-C10-C11-C12 -61°; hydrogen bond N1-H···O8 2.17 Å; hydrogen bond O13-H···O8 1.93 Å | 0.00 |
| 2 | H14-N1-C2-O3 14°; N5-C6-C7-O8 -178°; C6-C7-N9-C10 -180°; C7-N9-C10-C11 -139°; N9-C10-C11-C12 -71°; hydrogen bond N1-H···O8 2.11 Å; hydrogen bond N9-H···O13 2.10 Å | 14.09 |
| 3 | H14-N1-C2-O3 -12°; N5-C6-C7-O8 179°; C6-C7-N9-C10 -179°; C7-N9-C10-C11 79°; N9-C10-C11-C12 57°; hydrogen bond N1-H···O8 2.13 Å | 14.97 |
| 4 | H14-N1-C2-O3 -13°; N5-C6-C7-O8 179°; C6-C7-N9-C10 180°; C7-N9-C10-C11 97°; N9-C10-C11-C12 -65°; hydrogen bond N1-H···O8 2.15 Å | 19.74 |
| 5 | H14-N1-C2-O3 13°; N5-C6-C7-O8 -179°; C6-C7-N9-C10 179°; C7-N9-C10-C11 -79°; N9-C10-C11-C12 -178°; hydrogen bond N1-H···O8 2.16 Å | 19.86 |

**Nc1onnc1NS(=O)(=O)[C@@H]1S[C@@H]2C[C@]2(CO)[C@@H]1F**

| conformer | shape | energy above the lowest (kJ/mol) |
| --- | --- | --- |
| 1 | H20-N1-C2-O3 -16°; N5-C6-N7-S8 111°; C6-N7-S8-O9 45°; N7-S8-C11-S12 65°; C14-C15-C16-O17 153°; hydrogen bond N1-H···O9 2.17 Å | 0.00 |
| 2 | H20-N1-C2-O3 -150°; N5-C6-N7-S8 113°; C6-N7-S8-O9 44°; N7-S8-C11-S12 64°; C14-C15-C16-O17 36°; hydrogen bond N1-H···O9 2.16 Å | 6.29 |
| 3 | H20-N1-C2-O3 -16°; N5-C6-N7-S8 112°; C6-N7-S8-O9 45°; N7-S8-C11-S12 64°; C14-C15-C16-O17 -85°; hydrogen bond N1-H···O9 2.15 Å | 6.73 |
| 4 | H20-N1-C2-O3 -15°; N5-C6-N7-S8 112°; C6-N7-S8-O9 176°; N7-S8-C11-S12 64°; C14-C15-C16-O17 -73°; hydrogen bond N1-H···O10 2.17 Å | 8.96 |
| 5 | H20-N1-C2-O3 15°; N5-C6-N7-S8 -116°; C6-N7-S8-O9 -168°; N7-S8-C11-S12 55°; C14-C15-C16-O17 35°; hydrogen bond N1-H···O10 2.16 Å | 13.95 |

**Nc1onnc1NS(=O)(=O)[C@@H]1S[C@H]2C[C@@]2(CO)[C@@H]1F**

| conformer | shape | energy above the lowest (kJ/mol) |
| --- | --- | --- |
| 1 | H20-N1-C2-O3 -15°; N5-C6-N7-S8 121°; C6-N7-S8-O9 29°; N7-S8-C11-S12 42°; C14-C15-C16-O17 -151°; hydrogen bond N1-H···O9 2.12 Å; hydrogen bond N7-H···O17 1.92 Å | 0.00 |
| 2 | H20-N1-C2-O3 -16°; N5-C6-N7-S8 115°; C6-N7-S8-O9 43°; N7-S8-C11-S12 61°; C14-C15-C16-O17 81°; hydrogen bond N1-H···O9 2.13 Å | 11.94 |
| 3 | H20-N1-C2-O3 -150°; N5-C6-N7-S8 115°; C6-N7-S8-O9 43°; N7-S8-C11-S12 61°; C14-C15-C16-O17 -30°; hydrogen bond N1-H···O9 2.13 Å | 13.10 |
| 4 | H20-N1-C2-O3 -25°; N5-C6-N7-S8 -156°; C6-N7-S8-O9 -54°; N7-S8-C11-S12 159°; C14-C15-C16-O17 -151°; hydrogen bond N1-H···O9 1.98 Å; hydrogen bond N7-H···O17 2.18 Å; hydrogen bond O17-H···O10 1.97 Å | 19.72 |

**Nc1onnc1OCc1cnc2nc(OC(F)(F)F)cnc2c1Cl**

| conformer | shape | energy above the lowest (kJ/mol) |
| --- | --- | --- |
| 1 | H25-N1-C2-O3 -162°; N5-C6-O7-C8 -74°; C6-O7-C8-C9 -56°; O7-C8-C9-C10 108°; N13-C14-O15-C16 1° | 0.00 |
| 2 | H25-N1-C2-O3 -164°; N5-C6-O7-C8 62°; C6-O7-C8-C9 160°; O7-C8-C9-C10 105°; N13-C14-O15-C16 0° | 5.85 |
| 3 | H25-N1-C2-O3 -158°; N5-C6-O7-C8 -85°; C6-O7-C8-C9 66°; O7-C8-C9-C10 76°; N13-C14-O15-C16 0° | 7.10 |
| 4 | H25-N1-C2-O3 -160°; N5-C6-O7-C8 1°; C6-O7-C8-C9 -179°; O7-C8-C9-C10 3°; N13-C14-O15-C16 0° | 9.68 |

**Nc1sc(CC=O)nc1/C=N/O**

| conformer | shape | energy above the lowest (kJ/mol) |
| --- | --- | --- |
| 1 | H13-N1-C2-S3 -171°; S3-C4-C5-C6 87°; C4-C5-C6-O7 -129°; N8-C9-C10-N11 -179°; C10-N11-O12-H19 -178°; hydrogen bond N1-H···N11 2.12 Å | 0.00 |
| 2 | H13-N1-C2-S3 -33°; S3-C4-C5-C6 155°; C4-C5-C6-O7 138°; N8-C9-C10-N11 -178°; C10-N11-O12-H19 -177°; hydrogen bond N1-H···N11 2.11 Å | 2.80 |
| 3 | H13-N1-C2-S3 -170°; S3-C4-C5-C6 76°; C4-C5-C6-O7 -4°; N8-C9-C10-N11 -179°; C10-N11-O12-H19 -177°; hydrogen bond N1-H···N11 2.12 Å | 2.91 |
| 4 | H13-N1-C2-S3 -171°; S3-C4-C5-C6 96°; C4-C5-C6-O7 -130°; N8-C9-C10-N11 -1°; C10-N11-O12-H19 180° | 27.47 |
| 5 | H13-N1-C2-S3 -166°; S3-C4-C5-C6 154°; C4-C5-C6-O7 142°; N8-C9-C10-N11 2°; C10-N11-O12-H19 180° | 30.49 |

**Nc1sc([N+](=O)[O-])c2ncnc(NCO)c12**

| conformer | shape | energy above the lowest (kJ/mol) |
| --- | --- | --- |
| 1 | H17-N1-C2-S3 15°; S3-C4-N5-O6 -179°; N11-C12-N13-C14 -4°; C12-N13-C14-O15 68°; N13-C14-O15-H23 -68°; hydrogen bond O15-H···N11 2.26 Å | 0.00 |
| 2 | H17-N1-C2-S3 132°; S3-C4-N5-O6 -180°; N11-C12-N13-C14 7°; C12-N13-C14-O15 -175°; N13-C14-O15-H23 -163° | 17.83 |